**Isomers, computed (gas phase, 298.15 K, ±1.3 kJ/mol)**

C15H18N4OS

{"isomer": "CCOc1ccccc1CN[C@@H]1c2cnnnc2[C@H]1SC", "enthalpy_above_the_lowest_of_these_kj_per_mol": 0}
{"isomer": "CCOc1ccccc1CN[C@@H]1c2cnnnc2[C@@H]1SC", "enthalpy_above_the_lowest_of_these_kj_per_mol": 11}

C19H23F2N3

{"isomer": "FC(F)[C@@]1(Cc2ccccn2)CCC[C@H](NCc2ccccc2)N1", "enthalpy_above_the_lowest_of_these_kj_per_mol": 0}
{"isomer": "FC(F)[C@@]1(Cc2ccccn2)CCC[C@@H](NCc2ccccc2)N1", "enthalpy_above_the_lowest_of_these_kj_per_mol": 4}

C11H12O3

{"isomer": "O=C(O)C[C@@H]1C[C@H]1/C=C/c1ccco1", "enthalpy_above_the_lowest_of_these_kj_per_mol": 0}
{"isomer": "O=C(O)C[C@@H]1C[C@@H]1/C=C/c1ccco1", "enthalpy_above_the_lowest_of_these_kj_per_mol": 2}
{"isomer": "O=C(O)C[C@@H]1C[C@H]1/C=C\\c1ccco1", "enthalpy_above_the_lowest_of_these_kj_per_mol": 4}
{"isomer": "O=C(O)C[C@@H]1C[C@@H]1/C=C\\c1ccco1", "enthalpy_above_the_lowest_of_these_kj_per_mol": 5}